## Computed reaction energies (gas phase, 298.15 K, machine-learned potential, ±3 kJ/mol)

reaction: type; reaction enthalpy (kJ/mol)
- C#Cc1cncc(CO)c1 + chlorine (ClCl) = C#Cc1cncc(CO)c1Cl + hydrogen chloride (Cl): chlorination of the aromatic ring; -120.3
- C#Cc1cncc(CO)c1 = C#Cc1cncc(C=O)c1 + hydrogen ([H][H]): loss of hydrogen from the alcohol; 65.4